Conformers of O=Cc1ccc(-c2ccco2)[nH]1 (calculated, isolated molecules, atoms numbered as in the SMILES, hydrogens last, ±0.4 kJ/mol)

conformer,shape,ΔE (kJ/mol)
1,O1-C2-C3-C4 -180°; C5-C6-C7-C8 0°,0.0
2,O1-C2-C3-C4 0°; C5-C6-C7-C8 -1°,15.2
3,O1-C2-C3-C4 0°; C5-C6-C7-C8 -180°,21.0